Proton affinities (computed, isolated molecules, 298.15 K, from a machine-learned potential, ±0.02 eV):

CN(C)COC(=O)O

| ion formed | atom | proton affinity (eV) |
| --- | --- | --- |
| C[NH+](C)COC(=O)O | N | 9.619 |

CSc1cnc(N(C)C)nc1

| ion formed | atom | proton affinity (eV) |
| --- | --- | --- |
| CSc1cnc(N(C)C)[nH+]c1 | N | 9.784 |
| CSc1cnc([NH+](C)C)nc1 | N | 9.585 |
| C[SH+]c1cnc(N(C)C)nc1 | S | 8.819 |

C=C(OC)C1(NC)CC1

| ion formed | atom | proton affinity (eV) |
| --- | --- | --- |
| C=C(OC)C1([NH2+]C)CC1 | N | 9.910 |

COC(N)C(=O)OCC(C)C

| ion formed | atom | proton affinity (eV) |
| --- | --- | --- |
| COC([NH3+])C(=O)OCC(C)C | N | 9.432 |
| COC(N)C(=[OH+])OCC(C)C | O | 9.064 |
| C[OH+]C(N)C(=O)OCC(C)C | O | 8.895 |